**Computed conformers (gas phase, atoms numbered as in the SMILES, hydrogens last, ±0.4 kJ/mol)**

O=C(O)[C@@H]1NCC[C@H]2OCCC[C@@H]21

| conformer | shape | relative energy (kJ/mol) |
| --- | --- | --- |
| 1 | O1-C2-O3-H14 -174°; O1-C2-C4-N5 152°; C2 on C4 axial; O9 on C8 equatorial; C12 on C13 equatorial; C7 on C8 equatorial; C4 on C13 equatorial; hydrogen bond O3-H···N5 1.92 Å | 0.00 |
| 2 | O1-C2-O3-H14 -1°; O1-C2-C4-N5 104°; C2 on C4 axial; O9 on C8 equatorial; C12 on C13 equatorial; C7 on C8 equatorial; C4 on C13 equatorial | 2.18 |
| 3 | O1-C2-O3-H14 1°; O1-C2-C4-N5 46°; C2 on C4 axial; O9 on C8 equatorial; C12 on C13 equatorial; C7 on C8 equatorial; C4 on C13 equatorial | 3.20 |
| 4 | O1-C2-O3-H14 177°; O1-C2-C4-N5 -177°; hydrogen bond O3-H···N5 1.83 Å | 15.31 |
| 5 | O1-C2-O3-H14 1°; O1-C2-C4-N5 37°; hydrogen bond N5-H···O1 2.25 Å | 21.66 |

NCCCc1ccc(C(F)(F)F)cc1

| conformer | shape | relative energy (kJ/mol) |
| --- | --- | --- |
| 1 | H15-N1-C2-C3 -176°; N1-C2-C3-C4 59°; C2-C3-C4-C5 61°; C3-C4-C5-C6 -97°; C7-C8-C9-F10 -31° | 0.00 |
| 2 | H15-N1-C2-C3 -173°; N1-C2-C3-C4 64°; C2-C3-C4-C5 -179°; C3-C4-C5-C6 86°; C7-C8-C9-F10 32° | 3.37 |
| 3 | H15-N1-C2-C3 -167°; N1-C2-C3-C4 -61°; C2-C3-C4-C5 -59°; C3-C4-C5-C6 111°; C7-C8-C9-F10 -150° | 4.38 |
| 4 | H15-N1-C2-C3 -175°; N1-C2-C3-C4 -180°; C2-C3-C4-C5 -62°; C3-C4-C5-C6 109°; C7-C8-C9-F10 88° | 4.72 |
| 5 | H15-N1-C2-C3 59°; N1-C2-C3-C4 -180°; C2-C3-C4-C5 180°; C3-C4-C5-C6 88°; C7-C8-C9-F10 151° | 4.73 |